Bond lengths and angles (calculated, isolated molecules, atoms numbered as in the SMILES, hydrogens last)

C#CCCC=C=CC

bond	length (Å)
C1#C2	1.205
C2-C3	1.462
C3-C4	1.535
C4-C5	1.503
C5=C6	1.309
C6=C7	1.309
C7-C8	1.502
C1-H9	1.061
C3-H10	1.091
C3-H11	1.091
C4-H12	1.089
C4-H13	1.092
C5-H14	1.085
C7-H15	1.085
C8-H16	1.090
C8-H17	1.087
C8-H18	1.090

angle	value (degrees)
C1-C2-C3	178.3
C2-C3-C4	112.4
C3-C4-C5	112.2
C4-C5-C6	123.6
C5-C6-C7	179.3
C6-C7-C8	124.2

ONCSc1ncncn1

bond	length (Å)
O1-N2	1.432
N2-C3	1.436
C3-S4	1.827
S4-C5	1.738
C5:N6	1.340
N6:C7	1.325
C7:N8	1.337
N8:C9	1.328
C9:N10	1.333
N10:C5	1.337
O1-H11	0.959
N2-H12	1.014
C3-H13	1.087
C3-H14	1.087
C7-H15	1.082
C9-H16	1.082

angle	value (degrees)
O1-N2-C3	108.5
N2-C3-S4	117.3
C3-S4-C5	100.6
S4-C5-N6	114.8
S4-C5-N10	120.2
N6-C5-N10	125.0
C5-N6-C7	114.4
N6-C7-N8	126.4
C7-N8-C9	113.6
N8-C9-N10	126.4
C9-N10-C5	114.3